Tautomeric equilibria, computed (gas phase, 298.15 K, ±0.2 to 0.6 kcal/mol)

tautomer A	tautomer B	ΔH (A to B) (kcal/mol)	ΔG (A to B) (kcal/mol)	B at equilibrium (%)
C=CC(C)=N	C=CC(=C)N	3.2	3.4	<1
C=CC(C)=NC(=C)O	C=CC(=C)NC(C)=O	-18.6	-19.5	>99
C=CC(=C)NC(=C)O	C=CC(=C)NC(C)=O	-23.6	-24.2	>99
C=CC(=C)N=C(C)O	C=CC(=C)NC(C)=O	-9.3	-10.0	>99
C=CC(C)=NC(C)=O	C=CC(=C)NC(C)=O	-2.1	-1.8	95
C=CC(C)=C1C=CC(=N)C=C1	C=CC(=C)c1ccc(N)cc1	-14.7	-14.4	>99
C#CC=COCC(=C)C=C(O)O	C#CC=COCC(=C)CC(=O)O	-17.7	-18.5	>99
C#CCC=COCC(=C)C=C(C)O	C#CCC=COCC(=C)CC(C)=O	-5.9	-6.9	>99
C#CCC=COCC(=C)CC(=C)O	C#CCC=COCC(=C)CC(C)=O	-12.1	-12.6	>99
C#CCC=COCC(C)=CC(=C)O	C#CCC=COCC(=C)CC(C)=O	-10.2	-10.7	>99
C#CCC=COCC(C)=CC(C)=O	C#CCC=COCC(=C)CC(C)=O	2.2	2.5	2
C=C(Br)COC=COC(=C)O	C=C(Br)COC=COC(C)=O	-25.5	-26.1	>99